## Effects of one substituent, calculated (gas phase, 298.15 K, machine-learned potential, ±0.5 kcal/mol)

### Bond dissociation enthalpy

substituent,molecule,product,bond dissociation enthalpy (kcal/mol)
methylthio,CSc1ccc(C)cc1,CSc1[c]cc(C)cc1 + [H],111.3
ethyl,CCc1ccc(C)cc1,CCc1[c]cc(C)cc1 + [H],112.3
methyl,Cc1ccc(C)cc1,Cc1[c]cc(C)cc1 + [H],112.3
H,Cc1ccccc1,Cc1c[c]ccc1 + [H],112.4
mercapto,Cc1ccc(S)cc1,Cc1c[c]c(S)cc1 + [H],112.6
vinyl,C=Cc1ccc(C)cc1,C=Cc1[c]cc(C)cc1 + [H],112.7
chloromethyl,Cc1ccc(CCl)cc1,Cc1c[c]c(CCl)cc1 + [H],113.0
amino,Cc1ccc(N)cc1,Cc1c[c]c(N)cc1 + [H],113.0
propynyl,CC#Cc1ccc(C)cc1,CC#Cc1[c]cc(C)cc1 + [H],113.6
2-furyl,Cc1ccc(-c2ccco2)cc1,Cc1c[c]c(-c2ccco2)cc1 + [H],113.6
acetoxy,CC(=O)Oc1ccc(C)cc1,CC(=O)Oc1[c]cc(C)cc1 + [H],113.6
ethynyl,C#Cc1ccc(C)cc1,C#Cc1[c]cc(C)cc1 + [H],113.8
chloro,Cc1ccc(Cl)cc1,Cc1c[c]c(Cl)cc1 + [H],114.3
formyl,Cc1ccc(C=O)cc1,Cc1c[c]c(C=O)cc1 + [H],114.7
carbamoyl,Cc1ccc(C(N)=O)cc1,Cc1c[c]c(C(N)=O)cc1 + [H],114.8
nitro,Cc1ccc([N+](=O)[O-])cc1,Cc1c[c]c([N+](=O)[O-])cc1 + [H],115.4

substituent,molecule,product,bond dissociation enthalpy (kcal/mol)
dimethylamino,CN(C)c1cnc(C=O)cn1,CN(C)c1[c]nc(C=O)cn1 + [H],104.1
phenyl,O=Cc1cnc(-c2ccccc2)cn1,O=Cc1cnc(-c2ccccc2)[c]n1 + [H],106.0
amino,Nc1cnc(C=O)cn1,Nc1[c]nc(C=O)cn1 + [H],106.1
tert-butyl,CC(C)(C)c1cnc(C=O)cn1,CC(C)(C)c1[c]nc(C=O)cn1 + [H],106.8
aminomethyl,NCc1cnc(C=O)cn1,NCc1[c]nc(C=O)cn1 + [H],107.2
vinyl,C=Cc1cnc(C=O)cn1,C=Cc1[c]nc(C=O)cn1 + [H],107.2
methylthio,CSc1cnc(C=O)cn1,CSc1[c]nc(C=O)cn1 + [H],107.6
cyclopropyl,O=Cc1cnc(C2CC2)cn1,O=Cc1cnc(C2CC2)[c]n1 + [H],107.6
ethyl,CCc1cnc(C=O)cn1,CCc1[c]nc(C=O)cn1 + [H],107.6
isopropyl,CC(C)c1cnc(C=O)cn1,CC(C)c1[c]nc(C=O)cn1 + [H],107.6
benzyl,O=Cc1cnc(Cc2ccccc2)cn1,O=Cc1cnc(Cc2ccccc2)[c]n1 + [H],107.7
hydroxymethyl,O=Cc1cnc(CO)cn1,O=Cc1cnc(CO)[c]n1 + [H],107.7
mercapto,O=Cc1cnc(S)cn1,O=Cc1cnc(S)[c]n1 + [H],107.8
methoxy,COc1cnc(C=O)cn1,COc1[c]nc(C=O)cn1 + [H],108.2
H,O=Cc1cnccn1,O=Cc1cnc[c]n1 + [H],108.3
acetoxy,CC(=O)Oc1cnc(C=O)cn1,CC(=O)Oc1[c]nc(C=O)cn1 + [H],108.7
hydroxy,O=Cc1cnc(O)cn1,O=Cc1cnc(O)[c]n1 + [H],108.7
ethynyl,C#Cc1cnc(C=O)cn1,C#Cc1[c]nc(C=O)cn1 + [H],108.8
trifluoromethyl,O=Cc1cnc(C(F)(F)F)cn1,O=Cc1cnc(C(F)(F)F)[c]n1 + [H],109.1
fluoro,O=Cc1cnc(F)cn1,O=Cc1cnc(F)[c]n1 + [H],109.1
acetamido,CC(=O)Nc1cnc(C=O)cn1,CC(=O)Nc1[c]nc(C=O)cn1 + [H],109.3
chloro,O=Cc1cnc(Cl)cn1,O=Cc1cnc(Cl)[c]n1 + [H],109.4
bromo,O=Cc1cnc(Br)cn1,O=Cc1cnc(Br)[c]n1 + [H],109.4
cyano,N#Cc1cnc(C=O)cn1,N#Cc1[c]nc(C=O)cn1 + [H],109.5
acetyl,CC(=O)c1cnc(C=O)cn1,CC(=O)c1[c]nc(C=O)cn1 + [H],109.8
methoxycarbonyl,COC(=O)c1cnc(C=O)cn1,COC(=O)c1[c]nc(C=O)cn1 + [H],109.9
formyl,O=Cc1cnc(C=O)cn1,O=Cc1[c]nc(C=O)cn1 + [H],109.9
nitro,O=Cc1cnc([N+](=O)[O-])cn1,O=Cc1cnc([N+](=O)[O-])[c]n1 + [H],110.4
carbamoyl,NC(=O)c1cnc(C=O)cn1,NC(=O)c1[c]nc(C=O)cn1 + [H],110.6
methylsulfonyl,CS(=O)(=O)c1cnc(C=O)cn1,CS(=O)(=O)c1[c]nc(C=O)cn1 + [H],110.7
carboxy,O=Cc1cnc(C(=O)O)cn1,O=Cc1cnc(C(=O)O)[c]n1 + [H],110.9

### Proton affinity

substituent,molecule,product,proton affinity (kcal/mol)
fluoro,Fc1cc(C2CC2)[nH]n1,Fc1cc(C2CC2)[nH][nH+]1,213.4
formyl,O=Cc1cc(C2CC2)[nH]n1,O=Cc1cc(C2CC2)[nH][nH+]1,214.4
carboxy,O=C(O)c1cc(C2CC2)[nH]n1,O=C(O)c1cc(C2CC2)[nH][nH+]1,217.0
acetyl,CC(=O)c1cc(C2CC2)[nH]n1,CC(=O)c1cc(C2CC2)[nH][nH+]1,218.5
hydroxy,Oc1cc(C2CC2)[nH]n1,Oc1cc(C2CC2)[nH][nH+]1,221.0
methoxycarbonyl,COC(=O)c1cc(C2CC2)[nH]n1,COC(=O)c1cc(C2CC2)[nH][nH+]1,221.2
H,c1cc(C2CC2)[nH]n1,c1cc(C2CC2)[nH][nH+]1,221.6
methylthio,CSc1cc(C2CC2)[nH]n1,CSc1cc(C2CC2)[nH][nH+]1,223.1
vinyl,C=Cc1cc(C2CC2)[nH]n1,C=Cc1cc(C2CC2)[nH][nH+]1,223.8
isopropenyl,C=C(C)c1cc(C2CC2)[nH]n1,C=C(C)c1cc(C2CC2)[nH][nH+]1,225.2
dimethylphosphino,CP(C)c1cc(C2CC2)[nH]n1,CP(C)c1cc(C2CC2)[nH][nH+]1,225.6
phenyl,c1ccc(-c2cc(C3CC3)[nH]n2)cc1,c1ccc(-c2cc(C3CC3)[nH][nH+]2)cc1,226.1
ethyl,CCc1cc(C2CC2)[nH]n1,CCc1cc(C2CC2)[nH][nH+]1,226.4
tert-butyl,CC(C)(C)c1cc(C2CC2)[nH]n1,CC(C)(C)c1cc(C2CC2)[nH][nH+]1,228.0
trimethylsilyl,C[Si](C)(C)c1cc(C2CC2)[nH]n1,C[Si](C)(C)c1cc(C2CC2)[nH][nH+]1,230.0
2-oxopropyl,CC(=O)Cc1cc(C2CC2)[nH]n1,CC(=O)Cc1cc(C2CC2)[nH][nH+]1,230.5
aminomethyl,NCc1cc(C2CC2)[nH]n1,NCc1cc(C2CC2)[nH][nH+]1,231.0
dimethylamino,CN(C)c1cc(C2CC2)[nH]n1,CN(C)c1cc(C2CC2)[nH][nH+]1,232.6